## Conformers, computed (isolated molecules, atoms numbered as in the SMILES, hydrogens last, ±0.4 kJ/mol)

### O/N=C\[C@@H]1CC[C@@]2(/C=N/O)CCCN[C@@H]2C1

| conformer | shape | relative energy (kJ/mol) |
| --- | --- | --- |
| 1 | H17-O1-N2-C3 178°; N2-C3-C4-C5 -155°; C6-C7-C8-N9 28°; C8-N9-O10-H25 179°; C3 on C4 equatorial; C8 on C7 axial; C11 on C7 equatorial; N14 on C15 equatorial; C6 on C7 equatorial; C8 on C7 axial; C16 on C15 equatorial | 0.0 |
| 2 | H17-O1-N2-C3 -179°; N2-C3-C4-C5 -87°; C6-C7-C8-N9 30°; C8-N9-O10-H25 179°; C3 on C4 equatorial; C8 on C7 axial; C11 on C7 equatorial; N14 on C15 equatorial; C6 on C7 equatorial; C8 on C7 axial; C16 on C15 equatorial | 1.0 |
| 3 | H17-O1-N2-C3 -180°; N2-C3-C4-C5 65°; C6-C7-C8-N9 35°; C8-N9-O10-H25 179°; C3 on C4 equatorial; C8 on C7 axial; C11 on C7 equatorial; N14 on C15 equatorial; C6 on C7 equatorial; C8 on C7 axial; C16 on C15 equatorial | 10.1 |

### O/N=C\[C@@H]1CC[C@]2(/C=N/O)CCCN[C@@H]2C1

| conformer | shape | relative energy (kJ/mol) |
| --- | --- | --- |
| 1 | H17-O1-N2-C3 178°; N2-C3-C4-C5 -158°; C6-C7-C8-N9 -10°; C8-N9-O10-H25 -180° | 0.0 |
| 2 | H17-O1-N2-C3 -178°; N2-C3-C4-C5 -71°; C6-C7-C8-N9 132°; C8-N9-O10-H25 180° | 0.8 |
| 3 | H17-O1-N2-C3 178°; N2-C3-C4-C5 -157°; C6-C7-C8-N9 96°; C8-N9-O10-H25 -177° | 3.5 |
| 4 | H17-O1-N2-C3 -179°; N2-C3-C4-C5 -107°; C6-C7-C8-N9 -106°; C8-N9-O10-H25 179° | 4.7 |

### O/N=C/[C@@H]1CC[C@@]2(Cl)CCNC[C@@H]12

| conformer | shape | relative energy (kJ/mol) |
| --- | --- | --- |
| 1 | H14-O1-N2-C3 -179°; N2-C3-C4-C5 -129°; C6 on C7 equatorial; Cl8 on C7 axial; C4 on C13 axial | 0.0 |
| 2 | H14-O1-N2-C3 179°; N2-C3-C4-C5 123°; C6 on C7 equatorial; Cl8 on C7 axial; C4 on C13 axial | 1.7 |
| 3 | H14-O1-N2-C3 179°; N2-C3-C4-C5 -2°; C6 on C7 equatorial; Cl8 on C7 axial; C4 on C13 axial | 3.2 |
| 4 | H14-O1-N2-C3 180°; N2-C3-C4-C5 -128°; C6 on C7 equatorial; Cl8 on C7 axial; C4 on C13 axial | 3.4 |
| 5 | H14-O1-N2-C3 180°; N2-C3-C4-C5 -3°; C6 on C7 equatorial; Cl8 on C7 axial; C4 on C13 axial | 8.9 |

### O/N=C\[C@@H]1CC[C@@]2(Cl)CCNC[C@H]12

| conformer | shape | relative energy (kJ/mol) |
| --- | --- | --- |
| 1 | H14-O1-N2-C3 177°; N2-C3-C4-C5 -153°; C6 on C7 equatorial; Cl8 on C7 axial; C4 on C13 equatorial | 0.0 |
| 2 | H14-O1-N2-C3 178°; N2-C3-C4-C5 -154°; C6 on C7 equatorial; Cl8 on C7 axial; C4 on C13 equatorial | 2.4 |
| 3 | H14-O1-N2-C3 -178°; N2-C3-C4-C5 -75°; C6 on C7 equatorial; Cl8 on C7 axial; C4 on C13 equatorial | 6.8 |

### O/N=C/[C@@H]1CC[C@@H]2C[C@@H]21

| conformer | shape | relative energy (kJ/mol) |
| --- | --- | --- |
| 1 | H10-O1-N2-C3 180°; N2-C3-C4-C5 -120° | 0.0 |
| 2 | H10-O1-N2-C3 180°; N2-C3-C4-C5 -1° | 3.2 |
| 3 | H10-O1-N2-C3 180°; N2-C3-C4-C5 124° | 6.0 |
| 4 | H10-O1-N2-C3 179°; N2-C3-C4-C5 -1° | 18.5 |

### O/N=C/[C@@H]1CC[C@@H]2CC[C@H](/C=N\c3csnn3)C[C@@H]2C1

| conformer | shape | relative energy (kJ/mol) |
| --- | --- | --- |
| 1 | H21-O1-N2-C3 -180°; N2-C3-C4-C5 -119°; C9-C10-C11-N12 105°; C11-N12-C13-C14 142° | 0.0 |
| 2 | H21-O1-N2-C3 -179°; N2-C3-C4-C5 120°; C9-C10-C11-N12 134°; C11-N12-C13-C14 -140° | 1.4 |
| 3 | H21-O1-N2-C3 -179°; N2-C3-C4-C5 125°; C9-C10-C11-N12 105°; C11-N12-C13-C14 139° | 3.1 |
| 4 | H21-O1-N2-C3 -179°; N2-C3-C4-C5 121°; C9-C10-C11-N12 136°; C11-N12-C13-C14 -142° | 3.3 |